# Proton affinities, computed (gas phase, 298.15 K, from a machine-learned potential, ±0.02 eV)

## O=Cc1nc2ccc(C(=O)O)cc2[nH]1

ion formed: atom, proton affinity (eV)
O=Cc1[nH]c2cc(C(=O)O)ccc2[nH+]1: N, 9.318
O=Cc1nc2ccc(C(O)=[OH+])cc2[nH]1: O, 8.580
O=C(O)c1ccc2nc(C=[OH+])[nH]c2c1: O, 8.498

## C#Cc1cccc(Cl)c1NC(C)=O

C#Cc1cccc(Cl)c1NC(C)=[OH+]: O, 9.355

## NCC=CCC1CC1

[NH3+]CC=CCC1CC1: N, 9.619

## NCCCc1cccc(CN)c1

NCc1cccc(CCC[NH3+])c1: N, 10.153
NCCCc1cccc(C[NH3+])c1: N, 10.108

## CP(C)OB(O)C1CN1

C[PH+](C)OB(O)C1CN1: P, 10.070
CP(C)OB(O)C1C[NH2+]1: N, 9.355
CP(C)[OH+]B(O)C1CN1: O, 8.470